## Calculated conformers (isolated molecules, atoms numbered as in the SMILES, hydrogens last, from a machine-learned potential, ±0.1 kcal/mol)

### N=C(Br)Cc1ccccc1

| conformer | shape | energy above the lowest (kcal/mol) |
| --- | --- | --- |
| 1 | N1-C2-C4-C5 -110°; C2-C4-C5-C6 70° | 0.00 |
| 2 | N1-C2-C4-C5 0°; C2-C4-C5-C6 86° | 2.30 |
| 3 | N1-C2-C4-C5 112°; C2-C4-C5-C6 102° | 4.12 |

18
N=C(Br)Cc1ccccc1 conformer 1, 0.00 kcal/mol
N 1.352 -2.421 1.848
C 0.821 -2.170 0.741
Br -0.759 -3.094 0.098
C 1.315 -1.119 -0.208
C 0.365 0.051 -0.287
C 0.233 0.909 0.804
C -0.648 1.982 0.752
C -1.408 2.205 -0.393
C -1.282 1.352 -1.482
C -0.399 0.278 -1.427
H 0.872 -3.151 2.365
H 2.288 -0.800 0.165
H 1.442 -1.564 -1.194
H 0.821 0.731 1.695
H -0.742 2.644 1.601
H -2.093 3.040 -0.434
H -1.870 1.519 -2.373
H -0.306 -0.390 -2.273

18
N=C(Br)Cc1ccccc1 conformer 2, 2.30 kcal/mol
N -2.300 -0.964 -1.140
C -1.442 -0.625 -1.988
Br -1.883 -0.838 -3.841
C -0.055 -0.055 -1.796
C 0.300 0.116 -0.347
C 0.839 -0.946 0.378
C 1.127 -0.805 1.731
C 0.876 0.402 2.374
C 0.338 1.467 1.659
C 0.050 1.322 0.306
H -1.938 -0.800 -0.200
H 0.647 -0.722 -2.299
H -0.012 0.897 -2.327
H 1.034 -1.887 -0.121
H 1.546 -1.636 2.281
H 1.100 0.513 3.425
H 0.143 2.408 2.153
H -0.370 2.151 -0.248

18
N=C(Br)Cc1ccccc1 conformer 3, 4.12 kcal/mol
N 2.372 -2.452 0.389
C 2.094 -1.339 -0.124
Br 3.232 0.136 0.302
C 0.962 -0.971 -1.050
C -0.041 -0.054 -0.395
C -0.044 1.311 -0.665
C -0.960 2.151 -0.041
C -1.881 1.631 0.860
C -1.884 0.267 1.136
C -0.967 -0.569 0.511
H 1.698 -3.155 0.084
H 0.478 -1.900 -1.359
H 1.381 -0.494 -1.936
H 0.677 1.719 -1.362
H -0.953 3.210 -0.259
H -2.594 2.283 1.345
H -2.599 -0.144 1.833
H -0.970 -1.630 0.729

### N=C(C=O)CB(O)O

| conformer | shape | energy above the lowest (kcal/mol) |
| --- | --- | --- |
| 1 | N1-C2-C3-O4 -170°; N1-C2-C5-B6 110°; C2-C5-B6-O7 -122°; C5-B6-O7-H13 -178°; C5-B6-O8-H14 -1°; hydrogen bond O8-H···O4 1.95 Å | 0.00 |
| 2 | N1-C2-C3-O4 -177°; N1-C2-C5-B6 118°; C2-C5-B6-O7 -38°; C5-B6-O7-H13 -180°; C5-B6-O8-H14 -8° | 1.13 |
| 3 | N1-C2-C3-O4 -175°; N1-C2-C5-B6 95°; C2-C5-B6-O7 161°; C5-B6-O7-H13 178°; C5-B6-O8-H14 1° | 1.44 |

14
N=C(C=O)CB(O)O conformer 1, 0.00 kcal/mol
N -2.164 0.589 0.348
C -0.954 0.251 0.586
C -0.135 1.088 1.522
O 1.057 0.965 1.685
C -0.326 -0.947 -0.046
B 0.790 -0.622 -1.134
O 0.601 -1.101 -2.391
O 1.919 0.080 -0.857
H -2.409 1.430 0.874
H -0.706 1.862 2.065
H 0.156 -1.534 0.741
H -1.116 -1.545 -0.494
H 1.336 -0.876 -2.966
H 1.951 0.360 0.065

14
N=C(C=O)CB(O)O conformer 2, 1.13 kcal/mol
N 0.041 -0.604 2.314
C -0.201 0.013 1.225
C -1.648 0.293 0.965
O -2.029 0.827 -0.050
C 0.752 0.468 0.164
B 0.462 -0.235 -1.229
O 0.084 -1.539 -1.204
O 0.631 0.371 -2.437
H 1.040 -0.775 2.422
H -2.333 -0.031 1.763
H 1.774 0.247 0.478
H 0.663 1.551 0.054
H -0.071 -1.888 -2.085
H 0.835 1.303 -2.378

14
N=C(C=O)CB(O)O conformer 3, 1.44 kcal/mol
N 1.953 0.461 0.861
C 1.002 -0.312 0.496
C 1.429 -1.423 -0.419
O 0.645 -2.185 -0.932
C -0.453 -0.186 0.794
B -1.250 0.559 -0.360
O -2.595 0.399 -0.405
O -0.659 1.383 -1.272
H 1.605 1.200 1.472
H 2.514 -1.474 -0.592
H -0.900 -1.170 0.929
H -0.590 0.378 1.720
H -2.992 0.906 -1.116
H 0.291 1.462 -1.177

### N=C(C=O)CC1CC1

| conformer | shape | energy above the lowest (kcal/mol) |
| --- | --- | --- |
| 1 | N1-C2-C3-O4 180°; N1-C2-C5-C6 6°; C2-C5-C6-C7 -150° | 0.00 |
| 2 | N1-C2-C3-O4 -177°; N1-C2-C5-C6 -91°; C2-C5-C6-C7 -154° | 0.93 |
| 3 | N1-C2-C3-O4 177°; N1-C2-C5-C6 107°; C2-C5-C6-C7 -147° | 1.76 |
| 4 | N1-C2-C3-O4 178°; N1-C2-C5-C6 87°; C2-C5-C6-C7 -40° | 2.29 |

17
N=C(C=O)CC1CC1 conformer 1, 0.00 kcal/mol
N -1.904 0.862 0.627
C -1.554 -0.172 -0.031
C -2.675 -0.898 -0.710
O -2.508 -1.896 -1.372
C -0.168 -0.729 -0.207
C 0.876 -0.024 0.609
C 2.284 0.043 0.095
C 1.436 1.284 0.114
H -1.087 1.306 1.048
H -3.666 -0.444 -0.556
H 0.082 -0.673 -1.271
H -0.198 -1.796 0.021
H 0.768 -0.121 1.682
H 3.089 -0.026 0.810
H 2.484 -0.415 -0.862
H 1.064 1.652 -0.832
H 1.676 2.048 0.837

17
N=C(C=O)CC1CC1 conformer 2, 0.93 kcal/mol
N 0.158 -2.545 -0.917
C 0.039 -1.644 -0.021
C 0.939 -1.829 1.164
O 0.920 -1.110 2.134
C -0.863 -0.444 -0.052
C -0.159 0.747 -0.662
C -0.593 2.131 -0.277
C 0.733 1.601 0.195
H -0.487 -2.375 -1.690
H 1.613 -2.695 1.080
H -1.759 -0.688 -0.625
H -1.162 -0.197 0.967
H 0.153 0.609 -1.689
H -1.386 2.214 0.452
H -0.595 2.893 -1.041
H 0.824 1.324 1.234
H 1.626 2.007 -0.254

17
N=C(C=O)CC1CC1 conformer 3, 1.76 kcal/mol
N 1.199 -1.327 1.605
C 1.292 -0.575 0.578
C 2.352 0.484 0.510
O 2.526 1.200 -0.445
C 0.344 -0.697 -0.574
C -0.627 0.462 -0.603
C -2.022 0.225 -1.099
C -1.772 0.456 0.367
H 1.912 -1.076 2.294
H 2.984 0.557 1.416
H -0.199 -1.634 -0.457
H 0.908 -0.729 -1.507
H -0.188 1.422 -0.834
H -2.274 -0.778 -1.411
H -2.501 1.011 -1.662
H -2.088 1.395 0.793
H -1.848 -0.395 1.029

17
N=C(C=O)CC1CC1 conformer 4, 2.29 kcal/mol
N -2.144 0.511 -0.335
C -1.036 0.195 -0.885
C -1.101 -1.038 -1.737
O -0.160 -1.463 -2.363
C 0.276 0.911 -0.757
C 1.092 0.464 0.442
C 0.457 0.176 1.772
C 1.051 -0.943 0.958
H -2.041 1.364 0.216
H -2.091 -1.519 -1.747
H 0.854 0.734 -1.664
H 0.078 1.981 -0.678
H 2.060 0.945 0.489
H -0.620 0.208 1.841
H 0.980 0.496 2.660
H 0.367 -1.637 0.494
H 1.977 -1.385 1.293

### N=C(C=O)Cc1ccc(F)cc1

| conformer | shape | energy above the lowest (kcal/mol) |
| --- | --- | --- |
| 1 | N1-C2-C3-O4 180°; N1-C2-C5-C6 0°; C2-C5-C6-C7 -88° | 0.00 |
| 2 | N1-C2-C3-O4 175°; N1-C2-C5-C6 98°; C2-C5-C6-C7 90° | 1.32 |
| 3 | N1-C2-C3-O4 -174°; N1-C2-C5-C6 -100°; C2-C5-C6-C7 78° | 1.59 |
| 4 | N1-C2-C3-O4 0°; N1-C2-C5-C6 113°; C2-C5-C6-C7 121° | 2.64 |

### N=C(C=O)Cc1cccs1

| conformer | shape | energy above the lowest (kcal/mol) |
| --- | --- | --- |
| 1 | N1-C2-C3-O4 180°; N1-C2-C5-C6 5°; C2-C5-C6-C7 -90° | 0.00 |
| 2 | N1-C2-C3-O4 176°; N1-C2-C5-C6 98°; C2-C5-C6-C7 85° | 1.57 |
| 3 | N1-C2-C3-O4 -1°; N1-C2-C5-C6 118°; C2-C5-C6-C7 120° | 2.89 |

17
N=C(C=O)Cc1cccs1 conformer 1, 0.00 kcal/mol
N -0.953 1.811 0.695
C -1.557 0.920 0.016
C -2.993 1.210 -0.292
O -3.691 0.458 -0.928
C -0.999 -0.379 -0.520
C 0.401 -0.650 -0.080
C 1.565 -0.282 -0.697
C 2.725 -0.648 0.040
C 2.419 -1.284 1.208
S 0.727 -1.440 1.413
H 0.018 1.539 0.862
H -3.355 2.168 0.110
H -1.678 -1.183 -0.233
H -1.044 -0.338 -1.610
H 1.587 0.229 -1.648
H 3.736 -0.454 -0.284
H 3.093 -1.676 1.950

17
N=C(C=O)Cc1cccs1 conformer 2, 1.57 kcal/mol
N 1.147 -0.902 -2.434
C 1.092 0.008 -1.544
C 2.384 0.283 -0.836
O 2.511 1.160 -0.016
C -0.113 0.810 -1.121
C -0.737 0.229 0.115
C -0.403 0.463 1.421
C -1.172 -0.313 2.332
C -2.069 -1.126 1.701
S -1.985 -0.948 0.000
H 0.239 -1.036 -2.880
H 3.212 -0.375 -1.139
H -0.832 0.830 -1.941
H 0.199 1.832 -0.910
H 0.371 1.158 1.707
H -1.065 -0.268 3.405
H -2.778 -1.806 2.141

17
N=C(C=O)Cc1cccs1 conformer 3, 2.89 kcal/mol
N 0.862 0.169 -2.870
C 0.215 -0.317 -1.889
C -1.297 -0.354 -1.888
O -1.945 0.085 -2.805
C 0.913 -0.862 -0.675
C 0.539 -0.097 0.561
C -0.062 -0.566 1.696
C -0.279 0.447 2.670
C 0.157 1.670 2.250
S 0.830 1.596 0.678
H 0.190 0.494 -3.571
H -1.781 -0.813 -1.011
H 1.985 -0.831 -0.861
H 0.624 -1.904 -0.522
H -0.332 -1.603 1.829
H -0.736 0.277 3.632
H 0.117 2.608 2.777

### N=C(CB(O)O)B(O)O

| conformer | shape | energy above the lowest (kcal/mol) |
| --- | --- | --- |
| 1 | N1-C2-C3-B4 -2°; C2-C3-B4-O5 -178°; C3-B4-O5-H13 -180°; C3-B4-O6-H14 -1°; N1-C2-B7-O8 2°; hydrogen bond O6-H···N1 1.84 Å | 0.00 |
| 2 | N1-C2-C3-B4 4°; C2-C3-B4-O5 177°; C3-B4-O5-H13 180°; C3-B4-O6-H14 1°; N1-C2-B7-O8 178°; hydrogen bond O6-H···N1 1.84 Å | 2.93 |
| 3 | N1-C2-C3-B4 114°; C2-C3-B4-O5 -17°; C3-B4-O5-H13 179°; C3-B4-O6-H14 178°; N1-C2-B7-O8 178°; hydrogen bond O9-H···N1 2.21 Å | 4.58 |
| 4 | N1-C2-C3-B4 112°; C2-C3-B4-O5 -106°; C3-B4-O5-H13 179°; C3-B4-O6-H14 -176°; N1-C2-B7-O8 -169°; hydrogen bond O8-H···O6 1.97 Å; hydrogen bond O9-H···N1 2.19 Å | 5.54 |

16
N=C(CB(O)O)B(O)O conformer 1, 0.00 kcal/mol
N -0.557 0.656 -1.420
C -0.475 -0.138 -0.414
C 0.576 0.099 0.641
B 1.584 1.311 0.436
O 2.549 1.462 1.390
O 1.520 2.166 -0.606
B -1.470 -1.369 -0.264
O -2.370 -1.563 -1.260
O -1.452 -2.212 0.801
H -1.309 0.367 -2.043
H 0.078 0.232 1.610
H 1.164 -0.818 0.766
H 3.112 2.214 1.195
H 0.779 1.896 -1.184
H -2.942 -2.317 -1.099
H -0.785 -1.987 1.452

16
N=C(CB(O)O)B(O)O conformer 2, 2.93 kcal/mol
N -1.505 0.222 -0.580
C -0.431 0.332 0.117
C 0.722 -0.604 -0.124
B 0.601 -1.645 -1.314
O 1.691 -2.436 -1.548
O -0.502 -1.782 -2.083
B -0.312 1.444 1.244
O 0.830 1.486 1.978
O -1.379 2.279 1.391
H -2.191 0.920 -0.299
H 1.633 -0.010 -0.251
H 0.916 -1.149 0.806
H 1.526 -3.033 -2.281
H -1.170 -1.138 -1.780
H 0.871 2.163 2.655
H -1.300 2.950 2.069

16
N=C(CB(O)O)B(O)O conformer 3, 4.58 kcal/mol
N -0.044 1.370 -1.807
C -0.183 0.375 -1.008
C 0.908 -0.558 -0.582
B 1.242 -0.463 0.959
O 0.812 0.636 1.644
O 1.971 -1.476 1.510
B -1.657 0.203 -0.449
O -1.940 -0.841 0.376
O -2.606 1.094 -0.817
H 0.917 1.453 -2.143
H 0.611 -1.590 -0.784
H 1.821 -0.371 -1.156
H 1.020 0.650 2.578
H 2.176 -1.374 2.440
H -2.861 -0.845 0.644
H -2.189 1.737 -1.406

16
N=C(CB(O)O)B(O)O conformer 4, 5.54 kcal/mol
N 0.077 -1.042 -1.991
C -0.320 -0.581 -0.862
C 0.267 -1.008 0.466
B 1.067 0.144 1.183
O 2.425 0.092 1.193
O 0.332 1.151 1.757
B -1.531 0.464 -0.977
O -1.972 1.231 0.047
O -2.145 0.564 -2.176
H 0.837 -1.715 -1.882
H -0.557 -1.304 1.122
H 0.913 -1.874 0.318
H 2.872 0.818 1.631
H 0.826 1.876 2.144
H -1.404 1.199 0.822
H -1.686 -0.015 -2.796